**Geometry (calculated, gas phase, Å, at the energy minimum)**

CO/C=C/CBr, C4H7BrO

Rotational constants (GHz): 7.682, 0.746, 0.722

13
CO/C=C/CBr
C -1.6215 -1.2099 -0.8690
O -1.6437 0.1969 -0.7020
C -0.5590 0.7342 -0.1123
C 0.5227 0.0976 0.3513
C 1.6234 0.8598 0.9763
Br 3.2452 0.8312 -0.1441
H -2.5582 -1.4736 -1.3466
H -0.7844 -1.5093 -1.5011
H -1.5438 -1.7118 0.0965
H -0.6534 1.8096 -0.0413
H 0.6368 -0.9731 0.2700
H 1.3818 1.9097 1.1033
H 1.9542 0.4387 1.9190

CO/C=C\CBr, C4H7BrO

Rotational constants (GHz): 6.673, 0.814, 0.771

13
CO/C=C\CBr
C -0.3129 2.1911 0.5579
O -0.0665 0.9956 -0.1653
C 0.4396 -0.0108 0.5877
C 0.5065 -1.2685 0.1454
C 0.0022 -1.6874 -1.1793
Br -1.5766 -2.8465 -0.9874
H -0.5959 2.9433 -0.1700
H -1.1248 2.0505 1.2721
H 0.5853 2.5161 1.0853
H 0.8142 0.2708 1.5656
H 0.9432 -2.0112 0.7960
H 0.7113 -2.2958 -1.7293
H -0.3255 -0.8472 -1.7787

C=Cc1ncc(C#N)cn1, C7H5N3

Rotational constants (GHz): 5.231, 0.756, 0.661

15
C=Cc1ncc(C#N)cn1
C -3.0013 -0.3569 -0.6984
C -2.1473 0.5663 -0.2502
C -0.7185 0.3110 -0.0482
N 0.0052 1.3454 0.4062
C 1.3012 1.1324 0.5981
C 1.8917 -0.1022 0.3417
C 3.2868 -0.3254 0.5517
N 4.4181 -0.5051 0.7229
C 1.0508 -1.1115 -0.1319
N -0.2425 -0.9139 -0.3264
H -4.0461 -0.1215 -0.8323
H -2.6618 -1.3544 -0.9357
H -2.4691 1.5692 -0.0087
H 1.8904 1.9623 0.9657
H 1.4423 -2.0957 -0.3545

CNC[C@H](C)O[C@H]1CC[C@@H](S(C)(=O)=O)OC[C@H]1S, C11H23NO4S2

Rotational constants (GHz): 0.611, 0.178, 0.159

41
CNC[C@H](C)O[C@H]1CC[C@@H](S(C)(=O)=O)OC[C@H]1S
C 0.1383 -3.2708 3.7158
N 0.3972 -3.7395 2.3637
C 0.6729 -2.6574 1.4303
C -0.6171 -2.0622 0.8730
C -1.3233 -3.0098 -0.0656
O -0.3170 -0.8830 0.1271
C -0.0990 0.2911 0.8849
C 1.2681 0.8634 0.5045
C 1.4509 1.0364 -1.0040
C 0.9197 2.3690 -1.5057
S 0.8963 2.3311 -3.3160
C 0.3173 3.9440 -3.7409
O -0.0963 1.3798 -3.7322
O 2.2544 2.1962 -3.7627
O -0.3346 2.7690 -1.0275
C -1.3163 1.7526 -0.8069
C -1.2417 1.2794 0.6410
S -2.8679 0.5718 1.0715
H -0.7860 -2.6952 3.7373
H 0.9402 -2.6346 4.1140
H 0.0088 -4.1234 4.3788
H 1.1766 -4.3799 2.3762
H 1.2542 -3.0440 0.5917
H 1.2656 -1.8569 1.8989
H -1.2879 -1.8010 1.6965
H -0.7038 -3.1845 -0.9455
H -1.5006 -3.9585 0.4361
H -2.2719 -2.5840 -0.3859
H -0.0842 0.0486 1.9532
H 2.0213 0.1615 0.8627
H 1.4315 1.8096 1.0271
H 2.5074 0.9990 -1.2654
H 0.9669 0.2094 -1.5231
H 1.6077 3.1771 -1.2490
H 1.0369 4.6817 -3.3977
H -0.6577 4.0972 -3.2896
H 0.2499 3.9527 -4.8261
H -2.2744 2.2350 -0.9884
H -1.2050 0.9272 -1.5086
H -1.0945 2.1654 1.2594
H -2.7027 0.6365 2.3973